# Isomers of C13H10N8O3, calculated (gas phase, 298.15 K, from a machine-learned potential, ±1 kcal/mol)

| isomer | ΔH relative to the lowest isomer listed (kcal/mol) |
| --- | --- |
| Cc1c(/C=N/c2nnon2)cc(C(=O)O)cc1/N=C/c1ncn[nH]1 | 0.0 |
| CC(=O)Nc1nnc(/C=N/c2nnon2)c(Oc2ccccc2)n1 | 20.0 |
| C[C@@H](Oc1nc2nncnc2cc1CO)c1ncc2nnoc2n1 | 1.8 |
| COC(=O)c1cc(/N=C/c2cc(/N=N/c3ccon3)nnn2)c[nH]1 | 54.5 |